# Computed acidities (gas phase, 298.15 K, ±0.5 kcal/mol)

## CS(=O)C1=NNCC1

ion formed           atom  deprotonation enthalpy (kcal/mol)
CS(=O)C1=N[N-]CC1    N     354.7
[CH2-]S(=O)C1=NNCC1  C     369.5

## (4-pyridyl)acetylene (C#Cc1ccncc1)

ion formed      atom  deprotonation enthalpy (kcal/mol)
[C-]#Cc1ccncc1  C     363.9

## CC(=O)c1cc(C(N)=O)cc(-c2ccccc2)c1

ion formed                              atom  deprotonation enthalpy (kcal/mol)
CC(=O)c1cc(C([NH-])=O)cc(-c2ccccc2)c1   N     346.6
[CH2-]C(=O)c1cc(C(N)=O)cc(-c2ccccc2)c1  C     354.6

## C1NCC2CCC2O1

ion formed       atom  deprotonation enthalpy (kcal/mol)
C1[N-]CC2CCC2O1  N     383.2